**Geometry (computed, isolated molecules, Å, at the energy minimum)**

30
C9H17N3O
C -1.8962 -0.3865 1.9302
C -3.0154 1.5716 0.8450
C 0.8469 -1.0279 -2.3180
H -3.8902 1.8880 0.2790
N -1.9315 -0.7608 3.2069
H 0.2210 1.5420 -1.5634
C 1.2818 -0.4269 0.0640
N 0.2045 -0.9324 2.4957
H 3.3866 -1.3712 -1.3303
H 1.0809 -2.0739 -2.1132
H 1.5215 -1.4668 0.2986
H -0.4013 -1.4014 4.3912
C 1.2860 1.3524 -1.6870
H 3.4193 -0.1247 -2.5783
H 1.1098 -0.8193 -3.3555
H -0.2268 -0.8895 -2.2017
C 3.1206 -0.3366 -1.5515
H 3.6976 0.3129 -0.8918
N -0.6766 -1.0683 3.4877
H 1.5605 1.5942 -2.7143
C -0.5578 -0.4979 1.5024
H -2.9663 2.1612 1.7592
C -3.0876 0.0811 1.1704
H -3.9738 -0.1396 1.7633
O -0.1180 -0.2142 0.2700
C 1.6213 -0.1048 -1.3812
H -2.1277 1.7910 0.2526
H 1.8428 0.2135 0.7496
H -3.1641 -0.4901 0.2435
H 1.8322 2.0247 -1.0234

Structure: CCc1n[nH]nc1OCC(C)(C)C

18
C7H7NO3
H -0.3779 1.7118 -1.7385
C -0.5022 -3.1075 -0.0203
O -1.0108 1.7932 1.2996
C -0.5165 1.2212 0.3521
C -0.9833 -1.0176 1.2119
C 0.0859 2.0056 -0.7943
O 2.1012 2.5258 -1.8929
H -1.3909 -0.5295 2.0890
O 2.2136 1.0177 -0.2378
H -0.4367 -2.9006 2.0539
C -0.4898 -0.2588 0.2340
H 3.0464 2.3275 -1.9087
H -0.0542 -0.6987 -0.6542
C 1.5682 1.7717 -0.9154
H -0.0984 3.0670 -0.6452
C -1.0173 -2.5168 1.2134
H -2.0412 -2.8636 1.3614
N -0.0960 -3.5485 -1.0080

Structure: N#CC/C=C/C(=O)CC(=O)O

34
C10H20N2OS
H -0.8960 -2.8371 3.4555
C 2.0764 -1.3279 -0.4857
C 1.5360 -2.1612 -1.6398
C 1.7140 0.1903 1.4603
H 2.2762 -0.4785 2.1086
C -3.6387 0.6251 0.6736
H -3.7681 1.7028 0.5901
H -0.8124 1.8371 -2.4966
H 1.7387 1.7043 -0.8406
C 0.9155 1.2110 -1.3735
O -0.9196 -2.8200 2.4964
H -1.9029 2.7835 -0.4963
C -0.9615 0.8882 0.0669
H 0.9693 -3.0205 -1.2842
H 1.0010 0.7267 2.0841
H 2.4080 0.9056 1.0205
N 0.2031 0.2490 -0.5316
H 0.8772 -1.5709 -2.2744
H -4.5896 0.1412 0.4650
C -0.1559 2.2326 -1.7217
C 1.0100 -0.6008 0.3562
H -3.3269 0.3675 1.6850
H 2.6528 -1.9576 0.1942
H -0.5287 -2.2290 0.2559
H 2.7688 -0.5739 -0.8666
H 1.3318 0.7187 -2.2522
C -0.9137 2.3408 -0.4039
H 2.3562 -2.5391 -2.2484
N -0.0099 -1.7925 2.1922
H -0.3329 2.9307 0.3098
H -0.9678 0.8066 1.1565
S -2.4474 0.0029 -0.5260
H 0.2614 3.1775 -2.0620
C 0.0755 -1.6331 0.9331

Structure: CC[C@](C)(/C=N/O)N1CCC[C@H]1SC

34
C10H20N2OS
C -2.6599 -0.4428 -0.4959
H -0.8206 1.2006 -1.7876
H -2.5005 -0.2446 -2.6747
C -0.1765 2.2325 0.6409
H -1.7329 0.1369 1.3834
H -0.3613 -4.0871 0.5078
H 0.0416 -2.6631 -0.4703
H -3.4439 -1.1686 -0.2982
H -3.0977 0.5580 -0.4624
H 2.4065 1.8578 0.0695
H 0.4811 2.9559 1.1128
C -1.9414 -0.6325 -1.8260
C 1.7966 1.0977 -0.4135
H 2.0271 -0.9485 -1.1026
H 3.4733 0.0494 -1.2792
H 0.6146 -0.6780 2.0508
C 0.9624 0.3172 1.8013
H 2.7102 2.3032 3.1823
C -0.6502 0.1348 -1.5920
H -1.5412 -3.4762 -0.6631
N 1.7022 0.8159 2.7142
H -1.0634 2.1249 1.2651
H -1.7318 -1.6848 -2.0078
S -1.3941 -2.1534 1.3669
H 1.4759 1.5142 -1.3704
H 3.0019 -0.5504 0.3074
O 2.1891 2.1012 2.4026
C 2.6198 -0.1624 -0.6365
C 0.5466 0.8891 0.4587
C -1.5269 -0.5162 0.5325
H -0.4830 2.6266 -0.3279
H 0.1593 -0.1959 -2.2429
N -0.3208 -0.1200 -0.1853
C -0.7623 -3.1913 0.0403

Structure: CC[C@](C)(/C=N\O)N1CCC[C@H]1SC

23
C8H12F2S
C 1.4208 -1.0719 1.2218
H 1.9715 1.4666 -1.0897
H -2.5551 -0.4216 -1.1479
H 2.1785 -1.8252 1.4415
H -1.2456 3.6713 0.0789
C 0.2838 -1.6911 0.4214
C -1.8854 -1.1766 -0.7418
F -1.5296 -2.0101 -1.7615
C -0.7576 2.7087 0.2117
H 0.2790 2.8687 0.4980
C 2.0496 0.0661 0.4734
S -0.8637 1.8735 -1.3807
F -2.5851 -1.9283 0.1525
H 0.1372 -0.1165 -2.0264
C 1.4595 0.6742 -0.5577
H -1.0135 -0.0247 0.7766
C -0.6566 -0.5993 -0.0828
H 0.6922 -2.2314 -0.4342
H 1.0535 -0.7202 2.1910
H -1.2777 2.1602 0.9935
H 3.0400 0.3858 0.7732
H -0.2711 -2.4064 1.0270
C 0.0755 0.3482 -1.0377

Structure: CS[C@H]1C=CCC[C@@H]1C(F)F

22
C8H7BN2O4
C 0.8582 -1.5748 0.4690
O -0.1552 1.0659 -1.9524
O 0.9562 0.1951 -4.2262
H 1.4377 -2.2642 -0.1219
O 2.1159 -1.7196 -4.0644
C -0.3689 0.2073 0.9214
C -0.7003 -0.2182 3.2858
C -0.1605 -0.5856 2.0564
H 0.0202 1.1711 -2.8990
N 0.6161 -1.6997 1.7343
B 0.4162 -0.0547 -1.4934
O 1.1688 -0.9442 -2.2811
C -1.4438 0.9510 3.3363
C -1.1126 1.3817 0.9595
H -2.2313 2.6409 2.2700
H 2.2407 -1.5322 -5.0016
C -1.6457 1.7361 2.1916
C 1.3718 -0.7343 -3.5773
N 0.3007 -0.4429 -0.1204
H -0.5386 -0.8301 4.1608
H -1.2670 1.9847 0.0787
H -1.8785 1.2668 4.2738

Structure: O=C(O)OB(O)n1cnc2ccccc21